Reaction enthalpies from bond strengths, calculated (gas phase, 298.15 K, bond dissociation enthalpies in kJ/mol, machine-learned potential, ±2 kJ/mol):

C=C(C)C=NOC(C)=O + [H][H] → C=NOC(C)=O + C=CC: ΔH 5.1 kJ/mol
  broken: C-C in C=C(C)C=NOC(C)=O 458.3, H-H in [H][H] 435.4
  formed: C-H in C=NOC(C)=O 438.2, C-H in C=CC 450.4